## Conformers of CN(C)CNC(=O)NCC(=O)O (computed, gas phase, atoms numbered as in the SMILES, hydrogens last, machine-learned potential, ±0.4 kJ/mol)

conformer: shape | ΔE (kJ/mol)
1: C1-N2-C4-N5 172°; N2-C4-N5-C6 -69°; C4-N5-C6-O7 -162°; N5-C6-N8-C9 -179°; C6-N8-C9-C10 -74°; hydrogen bond N8-H···N2 2.09 Å; hydrogen bond O12-H···O7 1.74 Å | 0.00
2: C1-N2-C4-N5 168°; N2-C4-N5-C6 -74°; C4-N5-C6-O7 -158°; N5-C6-N8-C9 173°; C6-N8-C9-C10 -170°; hydrogen bond N8-H···N2 2.12 Å | 6.45
3: C1-N2-C4-N5 70°; N2-C4-N5-C6 -100°; C4-N5-C6-O7 -12°; N5-C6-N8-C9 169°; C6-N8-C9-C10 -153° | 13.59
4: C1-N2-C4-N5 167°; N2-C4-N5-C6 100°; C4-N5-C6-O7 17°; N5-C6-N8-C9 -176°; C6-N8-C9-C10 -76°; hydrogen bond O12-H···O7 1.74 Å | 13.74
5: C1-N2-C4-N5 67°; N2-C4-N5-C6 73°; C4-N5-C6-O7 159°; N5-C6-N8-C9 -172°; C6-N8-C9-C10 -178°; hydrogen bond N8-H···N2 2.11 Å | 15.95